Calculated positions (bohr), a relaxed molecule. Atoms in the order of the SMILES, hydrogens last

**CO/C(CBr)=N/CP(C)C**

Bonds of each atom but hydrogen, with their lengths:
C1: O2 2.694, H11 2.056, H12 2.049, H13 2.056
O2: C1 2.694, C3 2.544
C3: O2 2.544, C4 2.829, N6 2.395
C4: C3 2.829, Br5 3.685, H14 2.048, H15 2.047
Br5: C4 3.685
N6: C3 2.395, C7 2.742
C7: N6 2.742, P8 3.505, H16 2.069, H17 2.063
P8: C7 3.505, C9 3.467, C10 3.469
C9: P8 3.467, H18 2.057, H19 2.061, H20 2.056
C10: P8 3.469, H21 2.059, H22 2.063, H23 2.060

Double bond: C3=N6

Angles: C1–O2–C3 115°, O2–C3–C4 110°, O2–C3–N6 122°, C4–C3–N6 128°, C3–C4–Br5 110°, C3–N6–C7 119°, N6–C7–P8 111°, C7–P8–C9 99°, C7–P8–C10 98°, C9–P8–C10 100°

23
CO/C(CBr)=N/CP(C)C
C 2.592 -5.884 -0.927
O 2.488 -4.026 -2.875
C 0.971 -2.039 -2.405
C 0.935 -0.281 -4.621
Br -1.943 -1.055 -6.788
N -0.204 -1.825 -0.329
C -1.821 0.357 0.047
P 0.041 3.082 1.227
C 0.814 1.865 4.380
C -2.605 5.172 2.044
H 3.322 -5.066 0.812
H 3.850 -7.340 -1.631
H 0.717 -6.645 -0.564
H 0.726 1.672 -4.042
H 2.608 -0.533 -5.773
H -2.815 0.942 -1.671
H -3.247 -0.137 1.453
H 1.741 3.339 5.476
H -0.875 1.237 5.381
H 2.110 0.280 4.193
H -1.889 6.803 3.077
H -4.012 4.213 3.208
H -3.507 5.860 0.325